# Electron affinities of radicals (computed, gas phase, 298.15 K, machine-learned potential, ±0.5 kcal/mol)

{"radical": "[CH2]C(=O)C=NCS", "anion": "[CH2-]C(=O)C=NCS", "electron_affinity_kcal_per_mol": 54.3}
{"radical": "CC(=O)C=NC[S]", "anion": "CC(=O)C=NC[S-]", "electron_affinity_kcal_per_mol": 58.8}
{"radical": "[CH2]C(=O)CN=CC#N", "anion": "[CH2-]C(=O)CN=CC#N", "electron_affinity_kcal_per_mol": 58.9}
{"radical": "CC(=O)[CH]N=CC#N", "anion": "CC(=O)[CH-]N=CC#N", "electron_affinity_kcal_per_mol": 63.4}
{"radical": "[CH2]C(=O)CN=CCN", "anion": "[CH2-]C(=O)CN=CCN", "electron_affinity_kcal_per_mol": 48.7}
{"radical": "CC(=O)[CH]N=CCN", "anion": "CC(=O)[CH-]N=CCN", "electron_affinity_kcal_per_mol": 44.6}
{"radical": "CC(=O)CN=CC[NH]", "anion": "CC(=O)CN=CC[NH-]", "electron_affinity_kcal_per_mol": 32.6}
{"radical": "[CH2]C(=O)CN=CN(C)C", "anion": "[CH2-]C(=O)CN=CN(C)C", "electron_affinity_kcal_per_mol": 43.6}
{"radical": "CC(=O)[CH]N=CN(C)C", "anion": "CC(=O)[CH-]N=CN(C)C", "electron_affinity_kcal_per_mol": 31.4}
{"radical": "[CH2]C(=O)NC=NCN", "anion": "[CH2-]C(=O)NC=NCN", "electron_affinity_kcal_per_mol": 50.5}
{"radical": "CC(=O)[N]C=NCN", "anion": "CC(=O)[N-]C=NCN", "electron_affinity_kcal_per_mol": 72.8}
{"radical": "CC(C)(C)CN=CC[NH]", "anion": "CC(C)(C)CN=CC[NH-]", "electron_affinity_kcal_per_mol": 25.0}
{"radical": "CC(C)C=NC[NH]", "anion": "CC(C)C=NC[NH-]", "electron_affinity_kcal_per_mol": 22.5}
{"radical": "CC(C)CN=CC[NH]", "anion": "CC(C)CN=CC[NH-]", "electron_affinity_kcal_per_mol": 25.3}
{"radical": "CC=N[CH]C#N", "anion": "CC=N[CH-]C#N", "electron_affinity_kcal_per_mol": 39.3}